# Bond dissociation enthalpy by substituent (computed, isolated molecules, 298.15 K, from a machine-learned potential, ±2 kJ/mol)

| substituent | molecule | product | bond dissociation enthalpy (kJ/mol) |
| --- | --- | --- | --- |
| methyl | Cc1ccc(CCO)cc1 | Cc1[c]cc(CCO)cc1 + [H] | 471 |
| fluoromethyl | OCCc1ccc(CF)cc1 | OCCc1c[c]c(CF)cc1 + [H] | 471 |
| H | (2-hydroxyethyl)benzene (OCCc1ccccc1) | OCCc1c[c]ccc1 + [H] | 471 |
| cyclobutyl | OCCc1ccc(C2CCC2)cc1 | OCCc1c[c]c(C2CCC2)cc1 + [H] | 471 |
| carbamoyl | NC(=O)c1ccc(CCO)cc1 | NC(=O)c1[c]cc(CCO)cc1 + [H] | 464 |
| allyl | C=CCc1ccc(CCO)cc1 | C=CCc1[c]cc(CCO)cc1 + [H] | 471 |
| amino | Nc1ccc(CCO)cc1 | Nc1[c]cc(CCO)cc1 + [H] | 473 |

| substituent | molecule | product | bond dissociation enthalpy (kJ/mol) |
| --- | --- | --- | --- |
| acetyl | CC(=O)c1cc(C(C)C)ccn1 | CC(=O)c1cc(C(C)C)c[c]n1 + [H] | 450 |
| methoxycarbonyl | COC(=O)c1cc(C(C)C)ccn1 | COC(=O)c1cc(C(C)C)c[c]n1 + [H] | 449 |
| ethynyl | C#Cc1cc(C(C)C)ccn1 | C#Cc1cc(C(C)C)c[c]n1 + [H] | 448 |
| cyano | CC(C)c1ccnc(C#N)c1 | CC(C)c1c[c]nc(C#N)c1 + [H] | 452 |
| bromo | CC(C)c1ccnc(Br)c1 | CC(C)c1c[c]nc(Br)c1 + [H] | 453 |
| cyclopropyl | CC(C)c1ccnc(C2CC2)c1 | CC(C)c1c[c]nc(C2CC2)c1 + [H] | 448 |
| nitro | CC(C)c1ccnc([N+](=O)[O-])c1 | CC(C)c1c[c]nc([N+](=O)[O-])c1 + [H] | 455 |
| aminomethyl | CC(C)c1ccnc(CN)c1 | CC(C)c1c[c]nc(CN)c1 + [H] | 447 |
| hydroxymethyl | CC(C)c1ccnc(CO)c1 | CC(C)c1c[c]nc(CO)c1 + [H] | 453 |
| dimethylamino | CC(C)c1ccnc(N(C)C)c1 | CC(C)c1c[c]nc(N(C)C)c1 + [H] | 446 |
| fluoro | CC(C)c1ccnc(F)c1 | CC(C)c1c[c]nc(F)c1 + [H] | 454 |
| H | CC(C)c1ccncc1 | CC(C)c1c[c]ncc1 + [H] | 448 |
| acetamido | CC(=O)Nc1cc(C(C)C)ccn1 | CC(=O)Nc1cc(C(C)C)c[c]n1 + [H] | 451 |
| carboxy | CC(C)c1ccnc(C(=O)O)c1 | CC(C)c1c[c]nc(C(=O)O)c1 + [H] | 456 |
| carbamoyl | CC(C)c1ccnc(C(N)=O)c1 | CC(C)c1c[c]nc(C(N)=O)c1 + [H] | 452 |
| vinyl | C=Cc1cc(C(C)C)ccn1 | C=Cc1cc(C(C)C)c[c]n1 + [H] | 446 |
| trifluoromethyl | CC(C)c1ccnc(C(F)(F)F)c1 | CC(C)c1c[c]nc(C(F)(F)F)c1 + [H] | 452 |
| acetoxy | CC(=O)Oc1cc(C(C)C)ccn1 | CC(=O)Oc1cc(C(C)C)c[c]n1 + [H] | 453 |
| ethyl | CCc1cc(C(C)C)ccn1 | CCc1cc(C(C)C)c[c]n1 + [H] | 446 |
| formyl | CC(C)c1ccnc(C=O)c1 | CC(C)c1c[c]nc(C=O)c1 + [H] | 451 |
| mercapto | CC(C)c1ccnc(S)c1 | CC(C)c1c[c]nc(S)c1 + [H] | 451 |
| isopropyl | CC(C)c1ccnc(C(C)C)c1 | CC(C)c1c[c]nc(C(C)C)c1 + [H] | 446 |
| phenyl | CC(C)c1ccnc(-c2ccccc2)c1 | CC(C)c1c[c]nc(-c2ccccc2)c1 + [H] | 447 |
| amino | CC(C)c1ccnc(N)c1 | CC(C)c1c[c]nc(N)c1 + [H] | 450 |
| methylthio | CSc1cc(C(C)C)ccn1 | CSc1cc(C(C)C)c[c]n1 + [H] | 450 |
| benzyl | CC(C)c1ccnc(Cc2ccccc2)c1 | CC(C)c1c[c]nc(Cc2ccccc2)c1 + [H] | 446 |
| tert-butyl | CC(C)c1ccnc(C(C)(C)C)c1 | CC(C)c1c[c]nc(C(C)(C)C)c1 + [H] | 445 |
| hydroxy | CC(C)c1ccnc(O)c1 | CC(C)c1c[c]nc(O)c1 + [H] | 454 |
| methylsulfonyl | CC(C)c1ccnc(S(C)(=O)=O)c1 | CC(C)c1c[c]nc(S(C)(=O)=O)c1 + [H] | 453 |
| methoxy | COc1cc(C(C)C)ccn1 | COc1cc(C(C)C)c[c]n1 + [H] | 452 |
| chloro | CC(C)c1ccnc(Cl)c1 | CC(C)c1c[c]nc(Cl)c1 + [H] | 453 |